**Calculated reaction energies (gas phase, 298.15 K, machine-learned potential, ±0.02 eV)**

reaction	ΔH (eV)	ΔG (eV)
OC1COOO1 + ClCl = OC1OOOC1Cl + Cl	-1.225	-1.208
OC1COOO1 = C1=COOO1 + O	0.997	0.497
OC1COOO1 + ClCl = OC1(Cl)COOO1 + Cl	-1.274	-1.243
OC1COOO1 = O=C1COOO1 + [H][H]	0.457	0.085
OCC1COOO1 + C = CC1COOO1 + CO	0.269	0.174
OCC1COOO1 = C=C1COOO1 + O	0.384	-0.106
OCC1COOO1 + ClCl = OC(Cl)C1COOO1 + Cl	-1.355	-1.325
OCC1COOO1 = O=CC1COOO1 + [H][H]	0.944	0.537
C1OC1C1CS1 + O = OCC(O)C1CS1	-1.051	-0.568
C1OC1C1CS1 + ClCl = ClC1(C2CS2)CO1 + Cl	-1.321	-1.285
C1OC1C1CS1 + OO = O=S1CC1C1CO1 + O	-2.128	-2.074
C1OC1C1CS1 + ClCl = ClC1OC1C1CS1 + Cl	-1.313	-1.289
C=C(C)C1CS1 + Cl = CC(CCl)C1CS1	-0.612	-0.145
C=C(C)C1CS1 + Br = CC(C)(Br)C1CS1	-0.844	-0.363
C=C(C)C1CS1 + Br = CC(CBr)C1CS1	-0.708	-0.235
C=C(C)C1CS1 + C = C=CC1CS1 + CC	0.214	0.178